Proton affinities of CCCNC(=O)OCSC, computed (isolated molecules, 298.15 K, from a machine-learned potential, ±2 kJ/mol):

ion formed	atom	proton affinity (kJ/mol)
CCCNC(=[OH+])OCSC	O	894
CCCNC(=O)OC[SH+]C	S	843
CCCNC(=O)[OH+]CSC	O	780